# Calculated acidities (isolated molecules, 298.15 K, machine-learned potential, ±0.5 kcal/mol)

## N#Cc1ccc2c(C(F)(F)F)c[nH]c2c1

ion formed: atom, deprotonation enthalpy (kcal/mol)
N#Cc1ccc2c(C(F)(F)F)c[n-]c2c1: N, 324.9

## CC(C=O)c1ccco1

C[C-](C=O)c1ccco1: C, 347.8

## CC(=O)OCOC(=O)C(O)c1ccccc1

CC(=O)OCOC(=O)[C-](O)c1ccccc1: C, 348.0
[CH2-]C(=O)OCOC(=O)C(O)c1ccccc1: C, 358.1
CC(=O)OCOC(=O)C([O-])c1ccccc1: O, 359.7

## CC(=O)c1ccno1

[CH2-]C(=O)c1ccno1: C, 354.1